**Calculated bond lengths and angles (isolated molecules, atoms numbered as in the SMILES, hydrogens last)**

COc1ccc([C@H](O)CC(=O)CC(C)C)cc1:

bond	length (Å)
C1-O2	1.413
O2-C3	1.361
C3:C4	1.396
C4:C5	1.384
C5:C6	1.396
C6-C7	1.505
C7-O8	1.416
C7-C9	1.527
C9-C10	1.512
C10=O11	1.216
C10-C12	1.511
C12-C13	1.523
C13-C14	1.523
C13-C15	1.524
C6:C16	1.387
C16:C17	1.395
C17:C3	1.391

angle	value (degrees)
C1-O2-C3	116.8
O2-C3-C4	115.8
O2-C3-C17	124.4
C4-C3-C17	119.8
C3-C4-C5	120.3
C4-C5-C6	120.7
C5-C6-C7	121.1
C5-C6-C16	118.5
C7-C6-C16	120.3
C6-C7-O8	108.9
C6-C7-C9	110.6
O8-C7-C9	110.5
C7-C9-C10	113.3
C9-C10-O11	121.5

C=C/C=C(\OC(C)=O)C(=O)C(F)F:

bond	length (Å)
C1=C2	1.340
C2-C3	1.446
C3=C4	1.342
C4-O5	1.386
O5-C6	1.358
C6-C7	1.493
C6=O8	1.202
C4-C9	1.490
C9=O10	1.208
C9-C11	1.538
C11-F12	1.360
C11-F13	1.345

angle	value (degrees)
C1-C2-C3	122.1
C2-C3-C4	124.9
C3-C4-O5	118.9
C3-C4-C9	119.6
O5-C4-C9	121.4
C4-O5-C6	116.5
O5-C6-C7	110.8
O5-C6-O8	122.6
C7-C6-O8	126.7
C4-C9-O10	120.9
C4-C9-C11	121.5
O10-C9-C11	117.5
C9-C11-F12	111.2
C9-C11-F13	108.4

N#Cc1ccc(NC(=O)NCCl)cc1:

bond	length (Å)
N1#C2	1.159
C2-C3	1.432
C3:C4	1.394
C4:C5	1.387
C5:C6	1.397
C6-N7	1.399
N7-C8	1.376
C8=O9	1.210
C8-N10	1.390
N10-C11	1.418
C11-Cl12	1.806
C6:C13	1.399
C13:C14	1.382
C14:C3	1.396

angle	value (degrees)
N1-C2-C3	179.7
C2-C3-C4	120.4
C2-C3-C14	120.1
C4-C3-C14	119.5
C3-C4-C5	121.0
C4-C5-C6	119.3
C5-C6-N7	123.5
C5-C6-C13	119.7
N7-C6-C13	116.8
C6-N7-C8	127.5
N7-C8-O9	125.0
N7-C8-N10	112.5
O9-C8-N10	122.4
C8-N10-C11	118.0